## Bond dissociation enthalpy by substituent, calculated (gas phase, 298.15 K, machine-learned potential, ±0.5 kcal/mol)

substituent: molecule | product | bond dissociation enthalpy (kcal/mol)
- H: 2-ethylpyridine (CCc1ccccn1) | CCc1ccc[c]n1 + [H] | 106.9
- aminomethyl: CCc1ncccc1CN | CCc1n[c]ccc1CN + [H] | 106.9
- isopropyl: CCc1ncccc1C(C)C | CCc1n[c]ccc1C(C)C + [H] | 107.0
- methylthio: CCc1ncccc1SC | CCc1n[c]ccc1SC + [H] | 107.1
- hydroxymethyl: CCc1ncccc1CO | CCc1n[c]ccc1CO + [H] | 107.1